Relaxed molecules: computed positions (Å); atoms in the order of the SMILES, hydrogens last

**C#CC/C=C\CCl**

14
C#CC/C=C\CCl
C -0.570 2.547 -1.868
C -0.777 1.682 -1.054
C -1.006 0.635 -0.057
C 0.188 0.449 0.839
C 0.928 -0.655 0.961
C 0.741 -1.918 0.198
Cl 0.108 -3.216 1.269
H -0.394 3.307 -2.587
H -1.277 -0.291 -0.559
H -1.864 0.919 0.556
H 0.454 1.311 1.438
H 1.742 -0.657 1.674
H 1.687 -2.289 -0.186
H 0.040 -1.824 -0.622

Angles: C1–C2–C3 179°, C2–C3–C4 112°, C3–C4–C5 127°, C4–C5–C6 126°, C5–C6–Cl7 111°

C4=C5 Z: C3 and C6 on the same side

**C=CC/C=C/N=[N+]=[N-]**

15
C=CC/C=C/N=[N+]=[N-]
C -2.738 -1.306 -0.243
C -1.741 -0.615 0.307
C -0.869 0.350 -0.444
C 0.568 -0.076 -0.433
C 1.534 0.639 0.142
N 2.872 0.180 0.136
N 3.689 0.921 0.693
N 4.530 1.511 1.173
H -3.335 -1.993 0.339
H -2.984 -1.195 -1.291
H -1.511 -0.750 1.357
H -0.950 1.344 0.003
H -1.228 0.424 -1.472
H 0.823 -1.021 -0.897
H 1.338 1.588 0.628

Angles: C1–C2–C3 124°, C2–C3–C4 112°, C3–C4–C5 123°, C4–C5–N6 121°, C5–N6–N7 115°, N6–N7–N8 173°

C4=C5 E: C3 and N6 on opposite sides